## Deprotonation enthalpies, calculated (gas phase, 298.15 K, ±0.5 kcal/mol)

### OCCc1ccnnn1

ion formed: atom, deprotonation enthalpy (kcal/mol)
[O-]CCc1ccnnn1: O, 359.7

### OCCc1ccns1

[O-]CCc1ccns1: O, 359.8

### OCCc1ccoc1

[O-]CCc1ccoc1: O, 371.5

### OCCc1ccsc1F

[O-]CCc1ccsc1F: O, 367.8

### OCCc1cncc(C(F)F)n1

[O-]CCc1cncc(C(F)F)n1: O, 362.0

### OCCc1cncc(S)n1

OCCc1cncc([S-])n1: S, 326.3
[O-]CCc1cncc(S)n1: O, 365.4

### OCCc1cnccn1

[O-]CCc1cnccn1: O, 368.0

### OCCc1cnncn1

[O-]CCc1cnncn1: O, 360.8